Conformers of C[C@H](Cl)S(C)(=O)=O (computed, gas phase, atoms numbered as in the SMILES, hydrogens last, machine-learned potential, ±0.4 kJ/mol):

conformer,shape,ΔE (kJ/mol)
1,C1-C2-S4-C5 178°,0.00
2,C1-C2-S4-C5 66°,3.31
3,C1-C2-S4-C5 -64°,13.16